Calculated positions (Å) and forces (eV/Å, ±0.009), distorted molecules. Atoms in the order of the SMILES, hydrogens last

**CC(=O)Cc1ccc[nH]1**

Energy above the relaxed shape: 9.866 eV

Positions:
C1 -2.381 -0.847 0.543
C2 -1.820 0.581 0.231
O3 -2.112 1.266 -0.690
C4 -0.555 0.582 1.064
C5 0.684 0.303 0.291
C6 1.633 -0.215 0.248
C7 2.508 -0.573 -0.675
C8 1.836 0.388 -1.728
N9 0.869 0.843 -1.051
H10 -2.740 -0.766 1.543
H11 -1.665 -1.855 0.364
H12 -3.285 -1.141 -0.186
H13 -0.316 0.239 1.999
H14 -0.392 1.827 1.213
H15 1.903 -1.019 1.323
H16 3.386 -1.126 -0.826
H17 2.598 0.603 -2.597
H18 0.188 1.463 -1.427

Forces:
C1 -1.819 -2.143 -3.576
C2 1.366 -5.979 1.061
O3 -0.239 1.475 -0.315
C4 2.484 7.808 -2.141
C5 -24.283 15.407 -3.796
C6 26.163 -22.225 11.755
C7 -1.144 4.154 -6.704
C8 8.331 -4.954 -0.268
N9 -6.124 4.436 -0.961
H10 -0.220 -0.575 0.840
H11 -1.221 3.305 0.799
H12 1.668 0.919 1.699
H13 -0.958 -1.570 2.398
H14 -0.475 -2.692 0.070
H15 -0.813 2.125 -2.146
H16 0.702 -0.487 0.399
H17 -2.887 0.431 1.268
H18 -0.529 0.565 -0.380

**C=CCN(C=O)CC**

Energy above the relaxed shape: 0.846 eV

Positions:
C1 -0.098 0.767 -2.420
C2 0.136 -0.492 -2.097
C3 -0.080 -1.048 -0.705
N4 -0.495 -0.144 0.268
C5 -1.753 0.019 0.722
O6 -2.140 0.806 1.483
C7 0.590 0.711 0.904
C8 1.014 0.066 2.157
H9 -0.614 1.458 -1.748
H10 0.087 1.152 -3.394
H11 0.585 -1.275 -2.797
H12 0.867 -1.691 -0.428
H13 -0.924 -1.832 -0.785
H14 -2.410 -0.697 0.143
H15 1.349 0.882 0.152
H16 0.107 1.664 1.172
H17 0.305 -0.150 2.933
H18 1.841 0.740 2.570
H19 1.548 -0.805 1.909

Forces:
C1 -0.694 0.517 0.096
C2 0.999 -1.596 0.006
C3 -0.341 -3.485 -1.208
N4 2.291 2.272 1.605
C5 0.356 -3.704 -4.226
O6 -1.280 2.964 3.208
C7 -3.134 0.275 -0.538
C8 3.074 1.419 0.966
H9 0.419 -0.319 0.059
H10 0.167 0.085 -0.654
H11 -0.619 1.450 0.783
H12 -1.651 1.366 -0.123
H13 1.201 0.844 0.007
H14 0.020 0.282 0.583
H15 0.284 -0.132 0.143
H16 0.175 -0.191 -0.482
H17 -0.653 0.259 -0.065
H18 -1.139 -0.794 -0.057
H19 0.525 -1.510 -0.104

**N#CCN1C=CCC1**

Energy above the relaxed shape: 2.321 eV

Positions:
N1 0.816 0.517 3.051
C2 0.084 0.917 2.221
C3 -0.613 1.487 0.909
N4 -0.420 0.700 -0.016
C5 -1.141 -0.573 -0.017
C6 -0.494 -1.651 -0.698
C7 0.647 -1.003 -1.413
C8 0.828 0.281 -0.618
H9 -0.098 2.445 0.768
H10 -1.671 1.519 1.271
H11 -2.050 -0.664 0.502
H12 -0.753 -2.762 -0.699
H13 1.564 -1.576 -1.384
H14 0.428 -0.832 -2.495
H15 1.494 0.124 0.281
H16 1.210 1.193 -1.366

Forces:
N1 -1.291 0.463 -1.263
C2 1.521 0.181 1.426
C3 -0.701 5.492 9.494
N4 -1.463 -10.169 -10.392
C5 2.260 -2.312 -1.581
C6 -1.886 2.040 1.812
C7 0.139 -0.114 -0.513
C8 2.471 3.572 -0.851
H9 -0.674 0.198 0.183
H10 0.701 0.714 -0.814
H11 -0.946 0.146 0.747
H12 0.064 2.074 -0.094
H13 0.240 -0.126 0.032
H14 -0.011 0.043 0.783
H15 0.107 0.091 -1.181
H16 -0.529 -2.294 2.213

**O=C(Cc1ccccc1)[C@@H](O)[N+](=O)[O-]**

Energy above the relaxed shape: 0.397 eV

Positions:
O1 0.563 -2.826 -0.017
C2 0.803 -1.648 -0.120
C3 0.445 -0.784 -1.217
C4 -0.631 0.248 -0.761
C5 -0.218 1.594 -0.524
C6 -1.198 2.507 -0.130
C7 -2.483 2.103 0.098
C8 -2.879 0.747 -0.101
C9 -1.896 -0.141 -0.561
C10 1.549 -1.033 1.083
O11 1.593 -1.900 2.181
N12 2.941 -0.721 0.622
O13 3.040 0.379 0.039
O14 3.822 -1.533 0.763
H15 1.322 -0.274 -1.623
H16 0.000 -1.367 -2.036
H17 0.776 1.873 -0.744
H18 -0.902 3.544 0.037
H19 -3.254 2.814 0.451
H20 -3.902 0.454 0.056
H21 -2.186 -1.162 -0.678
H22 1.130 -0.071 1.375
H23 1.470 -2.779 1.761

Forces:
O1 -0.241 -0.313 -0.305
C2 0.722 -0.929 1.604
C3 -1.533 1.264 -1.811
C4 3.715 1.284 -0.302
C5 -2.012 -1.322 -0.351
C6 1.604 0.540 0.054
C7 -2.359 -1.073 0.367
C8 1.299 1.651 -0.214
C9 -2.700 -0.346 0.903
C10 -0.177 -0.387 1.705
O11 -0.268 0.157 -1.730
N12 0.266 1.445 -1.069
O13 0.098 -1.000 0.548
O14 0.034 -0.113 0.106
H15 -0.111 0.072 0.258
H16 0.261 -0.063 0.348
H17 0.905 0.343 0.008
H18 -0.202 -0.270 -0.076
H19 0.662 -0.406 -0.294
H20 -0.046 -0.156 0.058
H21 0.002 -0.610 -0.271
H22 0.053 -0.101 -0.049
H23 0.026 0.334 0.510

**C=C(C)[SiH2]OC[N+](=O)[O-]**

Energy above the relaxed shape: 2.547 eV

Positions:
C1 -2.151 0.007 1.862
C2 -1.305 -0.309 0.870
C3 -1.750 -1.140 -0.301
Si4 0.435 0.284 1.056
O5 0.538 1.351 0.047
C6 1.988 1.172 -0.947
N7 1.855 0.025 -1.941
O8 0.956 -0.779 -1.774
O9 2.699 -0.008 -2.817
H10 -1.843 0.610 2.707
H11 -3.181 -0.331 1.853
H12 -1.145 -2.042 -0.393
H13 -1.631 -0.593 -1.234
H14 -2.795 -1.430 -0.194
H15 0.514 1.059 2.307
H16 1.433 -0.806 1.079
H17 2.155 2.049 -1.563
H18 2.894 0.920 -0.390

Forces:
C1 -0.105 -0.082 -0.096
C2 -0.088 -0.534 0.578
C3 -0.019 -0.004 0.039
Si4 -1.693 -5.597 6.477
O5 5.824 5.761 -9.922
C6 -2.162 0.003 0.851
N7 -0.909 -0.118 0.588
O8 0.184 0.146 -0.032
O9 0.069 0.349 0.268
H10 0.026 -0.040 0.021
H11 -0.069 0.076 -0.022
H12 -0.009 -0.007 0.001
H13 -0.017 0.024 -0.026
H14 -0.023 -0.001 -0.028
H15 0.055 -0.387 0.561
H16 0.146 0.041 -0.230
H17 -0.614 0.244 0.406
H18 -0.596 0.126 0.567

**C=CCC(OC)(OC)c1ccco1**

Energy above the relaxed shape: 2.018 eV

Positions:
C1 0.731 1.998 -1.735
C2 -0.465 1.604 -1.798
C3 -1.266 0.815 -0.864
C4 -0.532 0.029 0.305
O5 0.201 0.930 1.065
C6 -0.418 2.071 1.587
O7 -1.548 -0.509 0.982
C8 -1.003 -1.306 2.108
C9 0.408 -0.925 -0.292
C10 1.816 -1.153 -0.112
C11 2.085 -2.279 -0.863
C12 0.995 -2.727 -1.352
O13 -0.157 -1.883 -1.090
H14 1.385 1.653 -0.961
H15 1.142 2.648 -2.543
H16 -1.140 1.936 -2.585
H17 -2.073 1.356 -0.325
H18 -1.728 -0.061 -1.320
H19 0.277 2.507 2.360
H20 -0.656 2.862 0.905
H21 -1.343 1.831 2.133
H22 -2.025 -1.665 2.697
H23 -0.386 -0.809 2.785
H24 -0.592 -2.198 1.696
H25 2.469 -0.479 0.505
H26 3.103 -2.791 -0.915
H27 0.626 -3.578 -2.044

Forces:
C1 4.714 1.829 -0.937
C2 -5.340 -0.580 -0.784
C3 -0.205 -2.217 2.277
C4 -0.275 3.714 -2.725
O5 1.648 0.083 0.584
C6 -0.072 0.198 2.091
O7 -0.309 -1.858 2.944
C8 -5.635 -1.481 -0.145
C9 3.020 -1.053 0.528
C10 -3.083 3.445 1.394
C11 5.895 -1.024 1.190
C12 -7.046 -3.014 -4.223
O13 3.236 -0.533 0.832
H14 0.354 0.137 0.257
H15 -0.243 -0.636 0.879
H16 0.448 0.233 -0.321
H17 0.455 0.014 -0.693
H18 -0.432 0.436 -0.688
H19 -0.523 -0.573 -0.892
H20 0.085 0.182 -0.912
H21 0.157 -0.140 -0.198
H22 2.692 0.993 -1.384
H23 1.042 1.117 0.656
H24 0.645 -0.548 -0.141
H25 -0.793 -1.042 -0.892
H26 -1.721 0.779 -0.129
H27 1.286 1.544 1.434

**C/C(=C/Cc1ccccc1)[S@@](C)=O**

Energy above the relaxed shape: 1.737 eV

Positions:
C1 2.027 0.819 2.511
C2 1.511 0.110 1.283
C3 0.764 -0.960 1.363
C4 0.399 -1.766 0.118
C5 -0.784 -1.197 -0.603
C6 -2.024 -1.116 0.120
C7 -3.197 -0.538 -0.469
C8 -3.031 -0.102 -1.776
C9 -1.840 -0.178 -2.533
C10 -0.783 -0.650 -1.823
S11 2.419 0.631 -0.158
C12 1.281 2.001 -0.479
O13 3.717 1.090 0.312
H14 1.765 1.977 2.457
H15 1.418 0.381 3.501
H16 3.025 0.794 2.741
H17 0.307 -1.260 2.242
H18 1.228 -1.784 -0.539
H19 0.102 -2.780 0.377
H20 -2.043 -1.447 1.090
H21 -4.093 -0.489 0.020
H22 -3.979 0.361 -2.291
H23 -1.780 0.150 -3.551
H24 0.176 -0.747 -2.459
H25 0.222 1.622 -0.638
H26 1.286 2.646 0.342
H27 1.724 2.489 -1.349

Forces:
C1 -5.285 1.807 2.307
C2 2.375 0.963 1.631
C3 -0.604 -1.143 -2.884
C4 -0.872 0.194 0.682
C5 -2.513 0.177 3.221
C6 -0.254 1.197 -2.859
C7 4.678 -1.055 -1.011
C8 -2.780 1.532 -2.424
C9 -2.448 0.429 1.953
C10 4.247 -0.660 -4.176
S11 -1.770 -1.264 -0.929
C12 -0.469 -0.929 -1.352
O13 0.900 0.870 0.372
H14 0.430 -2.270 0.178
H15 1.524 1.180 -2.575
H16 2.454 -0.496 0.008
H17 -0.588 -0.352 1.774
H18 0.918 -0.211 -0.713
H19 0.393 -0.137 0.216
H20 -0.167 -0.883 2.216
H21 -1.998 0.191 1.148
H22 1.890 -0.950 0.931
H23 0.028 0.110 -0.177
H24 -1.168 0.230 1.276
H25 1.475 0.271 -0.089
H26 0.078 1.101 1.297
H27 -0.474 0.101 -0.020

**C=CC/C=C/F**

Energy above the relaxed shape: 1.137 eV

Positions:
C1 0.487 -0.835 2.196
C2 0.529 -0.934 0.838
C3 -0.622 -0.426 -0.115
C4 -0.364 0.982 -0.701
C5 -0.230 1.006 -2.064
F6 0.287 2.171 -2.757
H7 -0.524 -0.688 2.762
H8 1.288 -1.127 2.749
H9 1.519 -1.084 0.290
H10 -1.437 -0.220 0.470
H11 -0.814 -1.158 -0.904
H12 -0.128 1.820 -0.121
H13 -0.375 0.298 -2.769

Forces:
C1 -4.037 -0.024 -2.006
C2 0.311 1.698 -0.727
C3 2.521 0.592 0.191
C4 0.863 -2.699 -3.919
C5 1.634 4.609 2.823
F6 -1.254 -1.838 1.475
H7 2.015 -0.016 -1.219
H8 2.123 -0.579 1.550
H9 -1.344 -0.072 0.997
H10 -2.389 -0.506 1.569
H11 -0.125 0.245 0.140
H12 0.215 0.938 0.861
H13 -0.534 -2.350 -1.734